**Reaction enthalpies from bond strengths, computed (gas phase, 298.15 K, bond dissociation enthalpies in kJ/mol, machine-learned potential, ±2 kJ/mol)**

CC(=O)c1ccc(N=[N+]=[N-])o1 + CCl → CN=[N+]=[N-] + CC(=O)c1ccc(Cl)o1; broken N-C in CC(=O)c1ccc(N=[N+]=[N-])o1 393, C-Cl in CCl 350; formed N-C in CN=[N+]=[N-] 297, C-Cl in CC(=O)c1ccc(Cl)o1 422; ΔH 743 - 719 = 24 kJ/mol